**Isomers, computed (isolated molecules, 298.15 K)**

C6H10S (±1.4 kJ/mol)

isomer: relative enthalpy (kJ/mol)
- S[C@@H]1C=CCCC1: 0
- C=C(/C=C/C)SC: 70
- C=CCC/C=C\S: 88
- S/C=C\CC1CC1: 112
- C#CCC(C)(C)S: 116
- CCC=C=CSC: 127
- C#C[C@@H](C)CCS: 130
- C#CC[C@@H](C)SC: 137

C19H39N3SSi (±1.4 kJ/mol)

- CC(C)[C@@H]1CCCN1[Si](C)(C)CS[C@@]1(N(C)C)CC[C@@H]2NCC[C@@H]21: 0
- CC(C)[C@@H]1CCCN1[Si](C)(C)CS[C@]1(N(C)C)CC[C@@H]2NCC[C@@H]21: 13
- CC(C)[C@@H]1CCCN1[Si](C)(C)CS[C@@]1(N(C)C)CC[C@@H]2NCC[C@H]21: 43
- CC(C)[C@@H]1CCCN1[Si](C)(C)CS[C@@]1(N(C)C)CC[C@H]2NCC[C@@H]21: 56

C7H11NO3 (±2 kJ/mol)

- C=C(C)N[C@@H](C(C)=O)C(=O)O: 0
- COC(=O)/C(=N/O)C1CCC1: 235

C14H19N3O3S2 (±1.3 kJ/mol)

- CS(=O)(=O)[C@@]1(Oc2cccc(/N=N/[C@H]3CCCSC3)c2)CN1: 0
- CS(=O)(=O)[C@@]1(Oc2cccc(/N=N/[C@@H]3CCCSC3)c2)CN1: 1

C14H20O (±1 kJ/mol)

- CO[C@@H]1CCCC[C@@H]1Cc1ccccc1: 0
- CO[C@@H]1CCCC[C@H]1Cc1ccccc1: 2

C8H16O2P2 (±0.9 kJ/mol)

- CP(C)CC(=O)/C=C(\O)P(C)C: 0
- CP(C)CC(=O)/C=C(/O)P(C)C: 42